Bond strengths of CC(=O)NC1CCCC(Cl)O1, computed (gas phase, 298.15 K, some bonds left out, from a machine-learned potential, ±2 kJ/mol)

| bond | radicals formed | bond dissociation enthalpy (kJ/mol) |
| --- | --- | --- |
| C-Cl | CC(=O)NC1CCC[CH]O1 + chlorine atom ([Cl]) | 358 |
| C-C | methyl radical ([CH3]) + O=[C]NC1CCCC(Cl)O1 | 372 |
| C-N | acetyl radical (C[C]=O) + [NH]C1CCCC(Cl)O1 | 398 |
| C-H | CC(=O)N[C]1CCCC(Cl)O1 + hydrogen atom ([H]) | 399 |
| C-H | CC(=O)NC1CCC[C](Cl)O1 + hydrogen atom ([H]) | 408 |
| C-N | CC([NH])=O + ClC1CCC[CH]O1 | 408 |
| C-H | [CH2]C(=O)NC1CCCC(Cl)O1 + hydrogen atom ([H]) | 413 |
| C-H | CC(=O)NC1C[CH]CC(Cl)O1 + hydrogen atom ([H]) | 417 |
| C-H | CC(=O)NC1[CH]CCC(Cl)O1 + hydrogen atom ([H]) | 423 |